Reaction thermochemistry, calculated (gas phase, 298.15 K, ±4 kJ/mol):

reaction	heat of reaction (kJ/mol)
CS(=O)(=O)c1ccc(Cl)c(COc2ccnnn2)c1 + hydrogen chloride (Cl) → CS(=O)(=O)c1cccc(COc2ccnnn2)c1 + chlorine (ClCl)	121.0
CS(=O)(=O)c1cccc(C(Cl)Oc2ccnnn2)c1 + hydrogen chloride (Cl) → CS(=O)(=O)c1cccc(COc2ccnnn2)c1 + chlorine (ClCl)	115.9
CS(=O)(=O)c1cccc(COc2ccnnn2)c1Cl + hydrogen chloride (Cl) → CS(=O)(=O)c1cccc(COc2ccnnn2)c1 + chlorine (ClCl)	99.3
CS(=O)(=O)c1ccc([N+](=O)[O-])c(COc2ccnnn2)c1 + water (O) → CS(=O)(=O)c1cccc(COc2ccnnn2)c1 + nitric acid (O[N+](=O)[O-])	107.8
COc1ccnnn1 + Cc1cccc(S(C)(=O)=O)c1 → CS(=O)(=O)c1cccc(COc2ccnnn2)c1 + methane (C)	-18.5
O=S(=O)(CCl)c1cccc(COc2ccnnn2)c1 + hydrogen chloride (Cl) → CS(=O)(=O)c1cccc(COc2ccnnn2)c1 + chlorine (ClCl)	99.0
CS(=O)(=O)c1cccc(COc2nnncc2[N+](=O)[O-])c1 + water (O) → CS(=O)(=O)c1cccc(COc2ccnnn2)c1 + nitric acid (O[N+](=O)[O-])	80.8
methanol (CO) + Cc1ccc2cccc(C3CC3)c2c1 → OCc1ccc2cccc(C3CC3)c2c1 + methane (C)	-20.4
O=[N+]([O-])c1c(CO)ccc2cccc(C3CC3)c12 + water (O) → OCc1ccc2cccc(C3CC3)c2c1 + nitric acid (O[N+](=O)[O-])	102.9
O=Cc1ccc2cccc(C3CC3)c2c1 + hydrogen ([H][H]) → OCc1ccc2cccc(C3CC3)c2c1	-56.1
OCc1ccc2ccc(Cl)c(C3CC3)c2c1 + hydrogen chloride (Cl) → OCc1ccc2cccc(C3CC3)c2c1 + chlorine (ClCl)	115.7
CC(C)c1cccc2ccc(CO)cc12 → OCc1ccc2cccc(C3CC3)c2c1 + hydrogen ([H][H])	146.7
OCc1ccc2cccc(C3(Cl)CC3)c2c1 + hydrogen chloride (Cl) → OCc1ccc2cccc(C3CC3)c2c1 + chlorine (ClCl)	122.3
CCCc1cccc2ccc(CO)cc12 → OCc1ccc2cccc(C3CC3)c2c1 + hydrogen ([H][H])	149.8
OCc1ccc2cccc(C3CC3)c2c1Cl + hydrogen chloride (Cl) → OCc1ccc2cccc(C3CC3)c2c1 + chlorine (ClCl)	94.5